Conformers of C=C/C=C/C=C/[C@@H]1CO1 (calculated, gas phase, atoms numbered as in the SMILES, hydrogens last, machine-learned potential, ±0.1 kcal/mol):

| conformer | shape | relative energy (kcal/mol) |
| --- | --- | --- |
| 1 | C1-C2-C3-C4 179°; C3-C4-C5-C6 -179°; C5-C6-C7-C8 -151° | 0.00 |
| 2 | C1-C2-C3-C4 180°; C3-C4-C5-C6 -180°; C5-C6-C7-C8 68° | 0.60 |
| 3 | C1-C2-C3-C4 27°; C3-C4-C5-C6 -180°; C5-C6-C7-C8 -153° | 3.10 |
| 4 | C1-C2-C3-C4 -179°; C3-C4-C5-C6 29°; C5-C6-C7-C8 72° | 3.68 |
| 5 | C1-C2-C3-C4 -28°; C3-C4-C5-C6 179°; C5-C6-C7-C8 68° | 3.72 |